Enthalpies of isomers (computed, gas phase, 298.15 K, machine-learned potential, ±1.1 kJ/mol)

**C12H23BN4O6S**

isomer	ΔH relative to the lowest isomer listed (kJ/mol)
CCO[C@H]1CCN[C@H](N(CS(N)(=O)=O)c2cnoc2B(O)O)CC1	0.0
CCO[C@H]1CCN[C@@H](N(CS(N)(=O)=O)c2cnoc2B(O)O)CC1	11.2

**C4H7BO5**

isomer	ΔH relative to the lowest isomer listed (kJ/mol)
O=C(O)CO/C=C/B(O)O	0.0
O=C(O)CO/C=C\B(O)O	1.4